## Computed bond dissociation enthalpy by substituent (isolated molecules, 298.15 K, ±2 kJ/mol)

substituent	molecule	product	bond dissociation enthalpy (kJ/mol)
hydroxymethyl	CC(=O)OCNC(=O)OCCO	[CH2]OC(C)=O + [NH]C(=O)OCCO	411
amino	CC(=O)OCNC(=O)OCN	[CH2]OC(C)=O + [NH]C(=O)OCN	414
chloro	CC(=O)OCNC(=O)OCCl	[CH2]OC(C)=O + [NH]C(=O)OCCl	414
methylthio	CSCOC(=O)NCOC(C)=O	CSCOC([NH])=O + [CH2]OC(C)=O	416
carbamoyl	CC(=O)OCNC(=O)OCC(N)=O	[CH2]OC(C)=O + [NH]C(=O)OCC(N)=O	417
tert-butyl	CC(=O)OCNC(=O)OCC(C)(C)C	[CH2]OC(C)=O + CC(C)(C)COC([NH])=O	417
ethyl	CCCOC(=O)NCOC(C)=O	CCCOC([NH])=O + [CH2]OC(C)=O	417
isopropyl	CC(=O)OCNC(=O)OCC(C)C	[CH2]OC(C)=O + CC(C)COC([NH])=O	417
methyl	CCOC(=O)NCOC(C)=O	CCOC([NH])=O + [CH2]OC(C)=O	418
dimethylamino	CC(=O)OCNC(=O)OCN(C)C	[CH2]OC(C)=O + CN(C)COC([NH])=O	418
aminomethyl	CC(=O)OCNC(=O)OCCN	[CH2]OC(C)=O + [NH]C(=O)OCCN	418
H	COC(=O)NCOC(C)=O	COC([NH])=O + [CH2]OC(C)=O	418
vinyl	C=CCOC(=O)NCOC(C)=O	C=CCOC([NH])=O + [CH2]OC(C)=O	418
acetyl	CC(=O)COC(=O)NCOC(C)=O	CC(=O)COC([NH])=O + [CH2]OC(C)=O	418
phenyl	CC(=O)OCNC(=O)OCc1ccccc1	[CH2]OC(C)=O + [NH]C(=O)OCc1ccccc1	419
acetoxy	CC(=O)OCNC(=O)OCOC(C)=O	[CH2]OC(C)=O + CC(=O)OCOC([NH])=O	419
cyclopropyl	CC(=O)OCNC(=O)OCC1CC1	[CH2]OC(C)=O + [NH]C(=O)OCC1CC1	419
formyl	CC(=O)OCNC(=O)OCC=O	[CH2]OC(C)=O + [NH]C(=O)OCC=O	419
carboxy	CC(=O)OCNC(=O)OCC(=O)O	[CH2]OC(C)=O + [NH]C(=O)OCC(=O)O	419
ethynyl	C#CCOC(=O)NCOC(C)=O	C#CCOC([NH])=O + [CH2]OC(C)=O	420
methoxycarbonyl	COC(=O)COC(=O)NCOC(C)=O	COC(=O)COC([NH])=O + [CH2]OC(C)=O	420
benzyl	CC(=O)OCNC(=O)OCCc1ccccc1	[CH2]OC(C)=O + [NH]C(=O)OCCc1ccccc1	421
mercapto	CC(=O)OCNC(=O)OCS	[CH2]OC(C)=O + [NH]C(=O)OCS	421
methoxy	COCOC(=O)NCOC(C)=O	COCOC([NH])=O + [CH2]OC(C)=O	421
acetamido	CC(=O)NCOC(=O)NCOC(C)=O	CC(=O)NCOC([NH])=O + [CH2]OC(C)=O	421
hydroxy	CC(=O)OCNC(=O)OCO	[CH2]OC(C)=O + [NH]C(=O)OCO	423
fluoro	CC(=O)OCNC(=O)OCF	[CH2]OC(C)=O + [NH]C(=O)OCF	423
cyano	CC(=O)OCNC(=O)OCC#N	[CH2]OC(C)=O + N#CCOC([NH])=O	423
trifluoromethyl	CC(=O)OCNC(=O)OCC(F)(F)F	[CH2]OC(C)=O + [NH]C(=O)OCC(F)(F)F	423
methylsulfonyl	CC(=O)OCNC(=O)OCS(C)(=O)=O	[CH2]OC(C)=O + CS(=O)(=O)COC([NH])=O	424
nitro	CC(=O)OCNC(=O)OC[N+](=O)[O-]	[CH2]OC(C)=O + [NH]C(=O)OC[N+](=O)[O-]	425

substituent	molecule	product	bond dissociation enthalpy (kJ/mol)
methoxy	COCOC(=O)C(N)S	COCO[C]=O + N[CH]S	337
dimethylamino	CN(C)COC(=O)C(N)S	CN(C)CO[C]=O + N[CH]S	339
acetamido	CC(=O)NCOC(=O)C(N)S	CC(=O)NCO[C]=O + N[CH]S	340
cyclopropyl	NC(S)C(=O)OCC1CC1	N[CH]S + O=[C]OCC1CC1	342
amino	NCOC(=O)C(N)S	NCO[C]=O + N[CH]S	343
bromo	NC(S)C(=O)OCBr	N[CH]S + O=[C]OCBr	343
fluoro	NC(S)C(=O)OCF	N[CH]S + O=[C]OCF	345
mercapto	NC(S)C(=O)OCS	N[CH]S + O=[C]OCS	346
methylthio	CSCOC(=O)C(N)S	CSCO[C]=O + N[CH]S	346
aminomethyl	NCCOC(=O)C(N)S	NCCO[C]=O + N[CH]S	346
ethyl	CCCOC(=O)C(N)S	CCCO[C]=O + N[CH]S	346
methyl	CCOC(=O)C(N)S	CCO[C]=O + N[CH]S	347
acetoxy	CC(=O)OCOC(=O)C(N)S	CC(=O)OCO[C]=O + N[CH]S	347
isopropyl	CC(C)COC(=O)C(N)S	CC(C)CO[C]=O + N[CH]S	347
acetyl	CC(=O)COC(=O)C(N)S	CC(=O)CO[C]=O + N[CH]S	347
hydroxymethyl	NC(S)C(=O)OCCO	N[CH]S + O=[C]OCCO	347
phenyl	NC(S)C(=O)OCc1ccccc1	N[CH]S + O=[C]OCc1ccccc1	348
benzyl	NC(S)C(=O)OCCc1ccccc1	N[CH]S + O=[C]OCCc1ccccc1	348
H	COC(=O)C(N)S	CO[C]=O + N[CH]S	348
tert-butyl	CC(C)(C)COC(=O)C(N)S	CC(C)(C)CO[C]=O + N[CH]S	348
ethynyl	C#CCOC(=O)C(N)S	C#CCO[C]=O + N[CH]S	348
vinyl	C=CCOC(=O)C(N)S	C=CCO[C]=O + N[CH]S	348
hydroxy	NC(S)C(=O)OCO	N[CH]S + O=[C]OCO	349
chloro	NC(S)C(=O)OCCl	N[CH]S + O=[C]OCCl	349
methylsulfonyl	CS(=O)(=O)COC(=O)C(N)S	CS(=O)(=O)CO[C]=O + N[CH]S	349
methoxycarbonyl	COC(=O)COC(=O)C(N)S	COC(=O)CO[C]=O + N[CH]S	351
trifluoromethyl	NC(S)C(=O)OCC(F)(F)F	N[CH]S + O=[C]OCC(F)(F)F	351
formyl	NC(S)C(=O)OCC=O	N[CH]S + O=[C]OCC=O	352
carboxy	NC(S)C(=O)OCC(=O)O	N[CH]S + O=[C]OCC(=O)O	352
cyano	N#CCOC(=O)C(N)S	N#CCO[C]=O + N[CH]S	354
carbamoyl	NC(=O)COC(=O)C(N)S	NC(=O)CO[C]=O + N[CH]S	355
nitro	NC(S)C(=O)OC[N+](=O)[O-]	N[CH]S + O=[C]OC[N+](=O)[O-]	357

substituent	molecule	product	bond dissociation enthalpy (kJ/mol)
hydroxymethyl	CC(=O)Nc1cccc2ccc(CO)cc12	CC(=O)Nc1c[c]cc2ccc(CO)cc12 + [H]	471
methoxycarbonyl	COC(=O)c1ccc2cccc(NC(C)=O)c2c1	COC(=O)c1ccc2c[c]cc(NC(C)=O)c2c1 + [H]	471
acetyl	CC(=O)Nc1cccc2ccc(C(C)=O)cc12	CC(=O)Nc1c[c]cc2ccc(C(C)=O)cc12 + [H]	471
aminomethyl	CC(=O)Nc1cccc2ccc(CN)cc12	CC(=O)Nc1c[c]cc2ccc(CN)cc12 + [H]	471
carboxy	CC(=O)Nc1cccc2ccc(C(=O)O)cc12	CC(=O)Nc1c[c]cc2ccc(C(=O)O)cc12 + [H]	471
carbamoyl	CC(=O)Nc1cccc2ccc(C(N)=O)cc12	CC(=O)Nc1c[c]cc2ccc(C(N)=O)cc12 + [H]	471
H	CC(=O)Nc1cccc2ccccc12 (1-acetamidonaphthalene)	CC(=O)Nc1c[c]cc2ccccc12 + [H]	472
formyl	CC(=O)Nc1cccc2ccc(C=O)cc12	CC(=O)Nc1c[c]cc2ccc(C=O)cc12 + [H]	472
tert-butyl	CC(=O)Nc1cccc2ccc(C(C)(C)C)cc12	CC(=O)Nc1c[c]cc2ccc(C(C)(C)C)cc12 + [H]	472
isopropyl	CC(=O)Nc1cccc2ccc(C(C)C)cc12	CC(=O)Nc1c[c]cc2ccc(C(C)C)cc12 + [H]	472
acetamido	CC(=O)Nc1ccc2cccc(NC(C)=O)c2c1	CC(=O)Nc1ccc2c[c]cc(NC(C)=O)c2c1 + [H]	472
cyclopropyl	CC(=O)Nc1cccc2ccc(C3CC3)cc12	CC(=O)Nc1c[c]cc2ccc(C3CC3)cc12 + [H]	472
methyl	CC(=O)Nc1cccc2ccc(C)cc12	CC(=O)Nc1c[c]cc2ccc(C)cc12 + [H]	472
ethyl	CCc1ccc2cccc(NC(C)=O)c2c1	CCc1ccc2c[c]cc(NC(C)=O)c2c1 + [H]	472
vinyl	C=Cc1ccc2cccc(NC(C)=O)c2c1	C=Cc1ccc2c[c]cc(NC(C)=O)c2c1 + [H]	472
ethynyl	C#Cc1ccc2cccc(NC(C)=O)c2c1	C#Cc1ccc2c[c]cc(NC(C)=O)c2c1 + [H]	472
methylsulfonyl	CC(=O)Nc1cccc2ccc(S(C)(=O)=O)cc12	CC(=O)Nc1c[c]cc2ccc(S(C)(=O)=O)cc12 + [H]	472
acetoxy	CC(=O)Nc1cccc2ccc(OC(C)=O)cc12	CC(=O)Nc1c[c]cc2ccc(OC(C)=O)cc12 + [H]	472
trifluoromethyl	CC(=O)Nc1cccc2ccc(C(F)(F)F)cc12	CC(=O)Nc1c[c]cc2ccc(C(F)(F)F)cc12 + [H]	472
cyano	CC(=O)Nc1cccc2ccc(C#N)cc12	CC(=O)Nc1c[c]cc2ccc(C#N)cc12 + [H]	472
nitro	CC(=O)Nc1cccc2ccc([N+](=O)[O-])cc12	CC(=O)Nc1c[c]cc2ccc([N+](=O)[O-])cc12 + [H]	472
bromo	CC(=O)Nc1cccc2ccc(Br)cc12	CC(=O)Nc1c[c]cc2ccc(Br)cc12 + [H]	472
chloro	CC(=O)Nc1cccc2ccc(Cl)cc12	CC(=O)Nc1c[c]cc2ccc(Cl)cc12 + [H]	472
mercapto	CC(=O)Nc1cccc2ccc(S)cc12	CC(=O)Nc1c[c]cc2ccc(S)cc12 + [H]	472
fluoro	CC(=O)Nc1cccc2ccc(F)cc12	CC(=O)Nc1c[c]cc2ccc(F)cc12 + [H]	473
amino	CC(=O)Nc1cccc2ccc(N)cc12	CC(=O)Nc1c[c]cc2ccc(N)cc12 + [H]	473
dimethylamino	CC(=O)Nc1cccc2ccc(N(C)C)cc12	CC(=O)Nc1c[c]cc2ccc(N(C)C)cc12 + [H]	473
methylthio	CSc1ccc2cccc(NC(C)=O)c2c1	CSc1ccc2c[c]cc(NC(C)=O)c2c1 + [H]	474
hydroxy	CC(=O)Nc1cccc2ccc(O)cc12	CC(=O)Nc1c[c]cc2ccc(O)cc12 + [H]	474
methoxy	COc1ccc2cccc(NC(C)=O)c2c1	COc1ccc2c[c]cc(NC(C)=O)c2c1 + [H]	475